Calculated positions (Å) and forces (kJ/mol/Å, ±0.9), distorted molecules. Atoms in the order of the SMILES, hydrogens last

# CP(C)CO/C=C\Br

Energy above the relaxed shape: 85.9 kJ/mol

18
positions, forces
C -1.351 -1.838 -0.076 4.8 7.9 -7.3
P -1.825 -0.208 0.618 10.1 -18.1 87.8
C -0.782 -0.197 2.127 -28.6 -45.1 46.0
C -0.714 0.882 -0.253 -231.5 -71.5 -617.3
O 0.567 0.452 -0.481 171.9 -59.5 91.9
C 1.378 1.189 -1.265 -14.3 21.7 6.8
C 2.685 0.956 -1.368 -6.0 -11.2 8.1
Br 3.526 -0.426 -0.420 0.3 3.4 -1.1
H -1.760 -2.621 0.563 -1.1 4.5 2.0
H -1.787 -1.955 -1.067 0.6 1.0 -1.6
H -0.271 -1.952 -0.139 0.8 -1.2 0.3
H -0.827 0.785 2.596 -2.3 2.0 -2.4
H -1.184 -0.923 2.833 10.9 0.3 14.1
H 0.254 -0.445 1.903 -1.4 -1.2 -1.5
H -0.859 1.902 -0.077 23.4 157.7 99.3
H -1.212 0.860 -1.468 68.4 10.9 279.1
H 0.924 1.996 -1.829 -6.4 -1.3 1.0
H 3.321 1.546 -2.001 0.1 -0.2 -5.3

# C/C=C(/O)CC(C)C

Energy above the relaxed shape: 45.5 kJ/mol

22
positions, forces
C 2.686 -0.385 0.010 23.4 -153.5 -131.1
C 1.675 -1.178 0.812 335.5 102.5 -8.0
C 0.418 -1.264 0.560 -272.4 -78.0 -7.2
O -0.428 -1.969 1.383 21.4 -45.4 80.0
C -0.358 -0.705 -0.547 -225.3 55.7 82.5
C -1.333 0.457 -0.075 219.0 32.9 -101.0
C -0.496 1.676 0.470 -172.7 -212.1 21.2
C -2.230 0.844 -1.222 150.6 -15.4 -182.9
H 2.231 0.113 -0.856 4.2 -5.8 35.7
H 3.488 -1.062 -0.438 -89.0 69.0 64.3
H 3.194 0.347 0.593 29.4 54.9 51.8
H 2.053 -1.656 1.696 16.8 -22.3 31.7
H 0.100 -2.328 2.122 -45.5 26.3 -54.2
H -1.010 -1.473 -0.983 28.3 -5.4 12.9
H 0.255 -0.335 -1.301 104.9 64.7 -129.1
H -1.942 0.069 0.681 -72.6 -55.0 137.3
H 0.088 1.346 1.316 41.2 5.0 7.4
H -1.200 2.393 0.809 -51.1 84.8 37.2
H 0.075 2.098 -0.302 98.5 48.6 -93.0
H -2.898 1.621 -0.982 -80.1 90.6 42.2
H -1.591 1.228 -2.085 -73.6 -42.7 87.6
H -2.808 0.003 -1.616 9.2 0.7 14.7

# C/C=C\C=C\C(=O)OC

Energy above the relaxed shape: 141.5 kJ/mol

19
positions, forces
C 3.405 -0.715 -0.431 145.6 -322.9 -258.0
C 2.660 -0.206 -1.653 -355.5 -74.9 396.5
C 1.300 0.059 -1.599 248.8 -105.8 298.5
C 0.465 -0.076 -0.328 -57.6 206.4 -661.8
C -0.812 0.301 -0.416 -150.4 75.3 -114.0
C -1.667 0.195 0.762 -22.8 5.0 292.7
O -1.281 -0.157 1.895 -69.3 45.7 -240.8
O -2.952 0.621 0.567 194.9 -30.2 -112.9
C -3.760 0.542 1.705 -124.0 148.1 -24.5
H 4.266 -0.115 -0.299 83.1 68.7 47.7
H 3.939 -1.855 -0.700 -160.5 293.1 69.5
H 2.855 -0.834 0.464 -48.2 0.7 65.9
H 3.207 -0.194 -2.502 132.7 42.0 -263.0
H 0.829 0.435 -2.427 -116.2 69.0 -185.3
H 0.930 -0.372 0.480 166.5 -155.6 402.6
H -1.304 0.764 -1.366 110.0 -107.7 171.7
H -4.721 0.949 1.333 36.0 -37.3 48.2
H -3.389 1.208 2.495 -3.0 -55.9 -3.2
H -3.862 -0.480 1.977 -9.9 -63.8 70.5

# O=C(OCCCl)OCC(F)F

Energy above the relaxed shape: 324.2 kJ/mol

18
positions, forces
O -0.559 -0.155 0.792 172.8 40.3 -347.5
C 0.164 0.021 -0.262 -478.9 59.4 506.2
O -0.254 0.665 -1.321 218.6 -121.1 -178.3
C -1.600 0.855 -1.537 352.0 1120.8 317.8
C -2.440 -0.108 -1.605 -774.8 -1135.2 -158.4
Cl -2.088 -1.079 -3.219 -19.7 28.0 30.1
O 1.397 -0.262 -0.283 286.7 51.7 85.8
C 1.961 -0.640 1.053 -55.6 -591.0 -376.0
C 2.121 0.218 2.212 17.7 418.6 -319.3
F 3.069 1.251 1.715 -126.4 -147.3 153.1
F 2.610 -0.487 3.150 149.5 -108.6 210.4
H -1.882 1.431 -0.583 -25.3 -52.1 -75.8
H -1.738 1.698 -2.269 54.8 -120.8 13.1
H -2.325 -1.018 -0.906 1.2 187.0 -58.5
H -3.596 0.023 -1.709 236.7 61.3 34.7
H 2.912 -1.167 0.623 -116.9 142.3 152.0
H 1.283 -1.539 1.329 106.9 151.8 3.1
H 1.234 0.757 2.518 0.8 14.9 7.4